Computed enthalpies of isomers (gas phase, 298.15 K):

C11H11ClO2S (±0.7 kcal/mol)

| isomer | relative enthalpy (kcal/mol) |
| --- | --- |
| CS(=O)(=O)C=C=CCc1ccc(Cl)cc1 | 16.9 |
| C[S@@](=O)CC(=O)/C=C/c1ccc(Cl)cc1 | 0.0 |
| CS(=O)(=O)C1=C[C@@H](c2ccc(Cl)cc2)C1 | 15.2 |
| CS(=O)(=O)[C@H]1[C@@H]2[C@@H](c3ccc(Cl)cc3)[C@@H]21 | 31.4 |

C8H12N2O2 (±0.5 kcal/mol)

| isomer | relative enthalpy (kcal/mol) |
| --- | --- |
| CC(C)(C)c1nc(C(=O)O)c[nH]1 | 0.2 |
| COC(=O)c1nc(C(C)C)c[nH]1 | 14.7 |
| COC(=O)c1c[nH]c(C(C)C)n1 | 14.5 |
| CC(C)(C)c1c[nH]c(C(=O)O)n1 | 0.0 |
| COc1cc(O)nc(C(C)C)n1 | 13.5 |
| CC(C)(C)c1cc(C(=O)O)[nH]n1 | 13.6 |
| CC(=O)Oc1c[nH]c(C(C)C)n1 | 13.9 |
| CC(=O)Oc1nc(C(C)C)c[nH]1 | 13.4 |

C15H23ClN4O3S (±0.3 kcal/mol)

| isomer | relative enthalpy (kcal/mol) |
| --- | --- |
| O=C(O)C[C@@H](c1nnns1)[C@H]1OCC[C@@H](Cl)[C@@H]1NC1CCCCC1 | 1.6 |
| O=C(O)C[C@@H](c1nnns1)[C@@H]1OCC[C@@H](Cl)[C@@H]1NC1CCCCC1 | 6.6 |
| O=C(O)C[C@@H](c1nnns1)[C@H]1OCC[C@@H](Cl)[C@H]1NC1CCCCC1 | 0.0 |
| O=C(O)C[C@@H](c1nnns1)[C@@H]1OCC[C@H](Cl)[C@@H]1NC1CCCCC1 | 3.9 |

C12H13F5N2OS (±0.3 kcal/mol)

| isomer | relative enthalpy (kcal/mol) |
| --- | --- |
| C#C[C@@](C)(SCF)[C@H]1C[C@@](C#C)(OC(F)(F)F)N[C@]1(N)F | 3.2 |
| C#C[C@@](C)(SCF)[C@@H]1C[C@@](C#C)(OC(F)(F)F)N[C@]1(N)F | 0.0 |
| C#C[C@@](C)(SCF)[C@H]1C[C@@](C#C)(OC(F)(F)F)N[C@@]1(N)F | 0.9 |
| C#C[C@@](C)(SCF)[C@@H]1C[C@@](C#C)(OC(F)(F)F)N[C@@]1(N)F | 1.9 |

C13H13N5O3 (±0.9 kcal/mol)

| isomer | relative enthalpy (kcal/mol) |
| --- | --- |
| N#C[C@@H](CO)N(CC(=O)Nc1cccnc1)c1cnoc1 | 0.8 |
| O=C(Nc1ncoc1/N=C/[C@@H]1C[C@@H]2C[C@@H]2O1)c1cn[nH]c1 | 0.0 |
| CC(C)(C#N)c1nnn(Cc2ccccc2[N+](=O)[O-])c1O | 31.9 |

C13H19N6O2PS (±0.3 kcal/mol)

| isomer | relative enthalpy (kcal/mol) |
| --- | --- |
| CN(C)[C@@]1(P(C)C)[C@@H](C(=O)O)CC[C@@H]1/C(C#N)=N/c1nnns1 | 2.0 |
| CN(C)[C@@]1(P(C)C)[C@@H](C(=O)O)CC[C@@H]1/C(C#N)=N\c1nnns1 | 1.7 |
| CN(C)[C@@]1(P(C)C)[C@@H](/C(C#N)=N/c2nnns2)CC[C@H]1C(=O)O | 3.0 |
| CN(C)[C@@]1(P(C)C)[C@H](C(=O)O)CC[C@H]1/C(C#N)=N/c1nnns1 | 0.0 |

C8H15NS (±0.5 kcal/mol)

| isomer | relative enthalpy (kcal/mol) |
| --- | --- |
| C1CN[C@@H]2CCCS[C@H]2C1 | 0.0 |
| C1CNC[C@@H](SC2CC2)C1 | 29.4 |
| C[C@@H]1SN[C@@H]2CCCC[C@@H]12 | 5.8 |

C14H11F3O (±0.3 kcal/mol)

| isomer | relative enthalpy (kcal/mol) |
| --- | --- |
| O=C/C=C/C=C\C=C\c1ccc(C(F)(F)F)cc1 | 1.7 |
| O=C/C=C/C=C\C=C/c1ccc(C(F)(F)F)cc1 | 4.3 |
| O=C/C=C/C=C/C=C\c1ccc(C(F)(F)F)cc1 | 2.5 |
| O=C/C=C/C=C/C=C/c1ccc(C(F)(F)F)cc1 | 0.0 |